**Bond strengths of CC(=O)Nc1cccc(NC[N+](=O)[O-])c1 (computed, isolated molecules, 298.15 K, ±3 kJ/mol)**

{"bond": "C-N", "radicals_formed": "[CH2]Nc1cccc(NC(C)=O)c1 + O=[N+][O-]", "bond_dissociation_enthalpy_kj_per_mol": 230}
{"bond": "C-N", "radicals_formed": "CC(=O)Nc1cccc([NH])c1 + [CH2][N+](=O)[O-]", "bond_dissociation_enthalpy_kj_per_mol": 321}
{"bond": "C-H", "radicals_formed": "CC(=O)Nc1cccc(N[CH][N+](=O)[O-])c1 + hydrogen atom ([H])", "bond_dissociation_enthalpy_kj_per_mol": 346}
{"bond": "C-N", "radicals_formed": "acetyl radical (C[C]=O) + [NH]c1cccc(NC[N+](=O)[O-])c1", "bond_dissociation_enthalpy_kj_per_mol": 351}
{"bond": "C-C", "radicals_formed": "methyl radical ([CH3]) + O=[C]Nc1cccc(NC[N+](=O)[O-])c1", "bond_dissociation_enthalpy_kj_per_mol": 369}
{"bond": "N-H", "radicals_formed": "CC(=O)Nc1cccc([N]C[N+](=O)[O-])c1 + hydrogen atom ([H])", "bond_dissociation_enthalpy_kj_per_mol": 388}
{"bond": "N-H", "radicals_formed": "CC(=O)[N]c1cccc(NC[N+](=O)[O-])c1 + hydrogen atom ([H])", "bond_dissociation_enthalpy_kj_per_mol": 404}
{"bond": "C-H", "radicals_formed": "[CH2]C(=O)Nc1cccc(NC[N+](=O)[O-])c1 + hydrogen atom ([H])", "bond_dissociation_enthalpy_kj_per_mol": 410}
{"bond": "C-N", "radicals_formed": "CC(=O)Nc1c[c]ccc1 + [NH]C[N+](=O)[O-]", "bond_dissociation_enthalpy_kj_per_mol": 429}
{"bond": "C-N", "radicals_formed": "CC([NH])=O + O=[N+]([O-])CNc1c[c]ccc1", "bond_dissociation_enthalpy_kj_per_mol": 463}
{"bond": "C-H", "radicals_formed": "CC(=O)Nc1[c]c(NC[N+](=O)[O-])ccc1 + hydrogen atom ([H])", "bond_dissociation_enthalpy_kj_per_mol": 468}
{"bond": "C-H", "radicals_formed": "CC(=O)Nc1c[c]cc(NC[N+](=O)[O-])c1 + hydrogen atom ([H])", "bond_dissociation_enthalpy_kj_per_mol": 473}
{"bond": "C-H", "radicals_formed": "CC(=O)Nc1cc[c]c(NC[N+](=O)[O-])c1 + hydrogen atom ([H])", "bond_dissociation_enthalpy_kj_per_mol": 474}
{"bond": "C-H", "radicals_formed": "CC(=O)Nc1[c]ccc(NC[N+](=O)[O-])c1 + hydrogen atom ([H])", "bond_dissociation_enthalpy_kj_per_mol": 477}